Calculated conformers of c1cncc(CNC2CCC2)c1 (isolated molecules, atoms numbered as in the SMILES, hydrogens last, machine-learned potential, ±0.4 kJ/mol):

conformer,shape,relative energy (kJ/mol)
1,C4-C5-C6-N7 -131°; C5-C6-N7-C8 72°; C6-N7-C8-C9 170°,0.00
2,C4-C5-C6-N7 -131°; C5-C6-N7-C8 70°; C6-N7-C8-C9 171°,0.02
3,C4-C5-C6-N7 132°; C5-C6-N7-C8 -178°; C6-N7-C8-C9 172°,0.83
4,C4-C5-C6-N7 48°; C5-C6-N7-C8 71°; C6-N7-C8-C9 64°,2.58